# Proton affinities (computed, gas phase, 298.15 K, ±0.02 eV)

## CC(CN)P(C)C

| ion formed | atom | proton affinity (eV) |
| --- | --- | --- |
| CC(CN)[PH+](C)C | P | 10.292 |
| CC(C[NH3+])P(C)C | N | 9.816 |

## NCC(O)CC(F)(F)F

| ion formed | atom | proton affinity (eV) |
| --- | --- | --- |
| [NH3+]CC(O)CC(F)(F)F | N | 9.447 |

## O=C(NCCl)OCF

| ion formed | atom | proton affinity (eV) |
| --- | --- | --- |
| [OH+]=C(NCCl)OCF | O | 8.386 |
| O=C(NCCl)[OH+]CF | O | 7.320 |

## NCNS(=O)(=O)CS

| ion formed | atom | proton affinity (eV) |
| --- | --- | --- |
| [NH3+]CNS(=O)(=O)CS | N | 9.332 |
| NCNS(=O)(=O)C[SH2+] | S | 7.942 |

## C=CC(O)CCO

| ion formed | atom | proton affinity (eV) |
| --- | --- | --- |
| C=CC([OH2+])CCO | O | 8.964 |
| C=CC(O)CC[OH2+] | O | 8.891 |

## CSC(=O)CS

| ion formed | atom | proton affinity (eV) |
| --- | --- | --- |
| CSC(=[OH+])CS | O | 8.757 |
| C[SH+]C(=O)CS | S | 8.164 |
| CSC(=O)C[SH2+] | S | 8.158 |

## O=C1C=C(S)C(=O)O1

| ion formed | atom | proton affinity (eV) |
| --- | --- | --- |
| O=C1OC(=[OH+])C=C1S | O | 8.110 |
| O=C1C=C([SH2+])C(=O)O1 | S | 6.982 |

## O=C1NC(=O)C(Br)N1

| ion formed | atom | proton affinity (eV) |
| --- | --- | --- |
| O=C1NC(=[OH+])NC1Br | O | 8.297 |
| O=C1NC(=[OH+])C(Br)N1 | O | 8.215 |

## C#CC(C)CCN

| ion formed | atom | proton affinity (eV) |
| --- | --- | --- |
| C#CC(C)CC[NH3+] | N | 9.775 |

## NC=COCCCO

| ion formed | atom | proton affinity (eV) |
| --- | --- | --- |
| [NH3+]C=COCCCO | N | 9.830 |
| NC=C[OH+]CCCO | O | 9.140 |